**Isomers (computed, gas phase, 298.15 K)**

C7H10O2 (±0.19 kcal/mol):

isomer	ΔH relative to the lowest isomer listed (kcal/mol)
O=C/C=C(\O)CC1CC1	0.0
O=C/C=C(/O)CC1CC1	9.2

C4H3F3N2O2S (±0.5 kcal/mol):

isomer	ΔH relative to the lowest isomer listed (kcal/mol)
O[C@@H](OC(F)(F)F)c1ncns1	0.0
FC(F)(F)OCOc1cnns1	35.4
ONc1cc(OC(F)(F)F)sn1	44.8

C9H13NO (±0.2 kcal/mol):

isomer	ΔH relative to the lowest isomer listed (kcal/mol)
C=CC/C=C(/C(N)=O)C1CC1	0.0
C=CC/C=C(\C(N)=O)C1CC1	1.4